## Enthalpies of isomers of C13H22O2 (computed, gas phase, 298.15 K, from a machine-learned potential, ±1 kJ/mol)

isomer,ΔH relative to the lowest isomer listed (kJ/mol)
O=C[C@]1(CCO)CC[C@@H]2CCCC[C@H]2C1,0
O=C[C@]1(CCO)CC[C@H]2CCCC[C@@H]2C1,3
O=C[C@]1(CCO)CC[C@@H]2CCCC[C@@H]2C1,13
O=C[C@]1(CCO)CC[C@H]2CCCC[C@H]2C1,37